## Enthalpies of isomers (calculated, gas phase, 298.15 K)

### C6H13NO2S3 (±0.5 kcal/mol)

isomer,enthalpy above the lowest of these (kcal/mol)
CS[C@H]1C[C@H](S(N)(=O)=O)CCS1,0.0
CS[C@H]1SCCC[C@H]1S(N)(=O)=O,1.0

### C12H15NO3S (±0.3 kcal/mol)

isomer,enthalpy above the lowest of these (kcal/mol)
CCOc1c(CSC)ccc(C=O)c1/C=N/O,0.0
CCOc1c(CSC)ccc(C=O)c1/C=N\O,1.0

### C5H7NO2S (±0.19 kcal/mol)

isomer,enthalpy above the lowest of these (kcal/mol)
CS/C=C/C=C\[N+](=O)[O-],0.0
CS/C=C/C=C/[N+](=O)[O-],0.4
CS/C=C\C=C\[N+](=O)[O-],0.9
CS/C=C\C=C/[N+](=O)[O-],2.8

### C6H8N2O (±0.4 kcal/mol)

isomer,enthalpy above the lowest of these (kcal/mol)
CCOc1ccncn1,0.0
c1[nH]cc2c1COCN2,20.0
Cc1ccc(NO)nc1,28.9
ONCc1ccccn1,35.5

### C5H9BO3 (±0.19 kcal/mol)

isomer,enthalpy above the lowest of these (kcal/mol)
OB(O)/C=C(\O)C1CC1,0.0
OB(O)/C=C(/O)C1CC1,3.5

### C11H18S (±0.5 kcal/mol)

isomer,enthalpy above the lowest of these (kcal/mol)
CC(C)c1ccc(C(C)(C)C)s1,0.0
CC(C)c1cscc1C(C)(C)C,4.1
C=C[C@H]1CS[C@@H]2CCCC[C@H]2C1,7.2
CS[C@H]1CCC=C[C@@H]1C1CCC1,32.7
C=C[C@H](S/C=C/C(=C)C)C(C)C,39.7
C=C[C@H](S/C=C\C(C)C)C(=C)C,43.9
C=CC(C=C)S/C=C/C(C)(C)C,45.2
C=CC[C@H](C=C)S/C=C/C(C)C,46.6
C=CC[C@H](C=C)C[C@@H](C=C)SC,48.7
C=C[C@H](S/C=C\CC)C1CCC1,50.5
C=C[C@H](S/C=C/C1CC1)C(C)C,51.6
C=C[C@@H](C[C@@H](C=C)C1CC1)SC,56.1

### C11H9FO (±0.2 kcal/mol)

isomer,enthalpy above the lowest of these (kcal/mol)
C#C/C=C(\O)Cc1ccc(F)cc1,0.0
C#C/C=C(/O)Cc1ccc(F)cc1,3.1

### C5H5ClN2O (±0.4 kcal/mol)

isomer,enthalpy above the lowest of these (kcal/mol)
N#CC[C@](O)(C#N)CCl,0.0
N#CCC(=O)/N=C/CCl,2.2